Conformers of CC(=O)N/C=N\C[SiH3] (computed, gas phase, atoms numbered as in the SMILES, hydrogens last, machine-learned potential, ±0.4 kJ/mol)

conformer,shape,energy above the lowest (kJ/mol)
1,C1-C2-N4-C5 -180°; C2-N4-C5-N6 -179°; C5-N6-C7-Si8 -89°,0.0
2,C1-C2-N4-C5 1°; C2-N4-C5-N6 -177°; C5-N6-C7-Si8 -91°,2.2
3,C1-C2-N4-C5 179°; C2-N4-C5-N6 -180°; C5-N6-C7-Si8 -179°,5.5